# Enthalpies of homolysis of CCc1cccc(C(C)=O)n1 (calculated, isolated molecules, 298.15 K, ±0.02 eV)

bond: radicals formed; enthalpy of homolysis (eV)
C-C: methyl radical ([CH3]) + [CH2]c1cccc(C(C)=O)n1; 3.434
C-C: ethyl radical ([CH2]C) + CC(=O)c1ccc[c]n1; 4.314
C-C: CCc1ccc[c]n1 + acetyl radical (C[C]=O); 4.063
C-C: CCc1cccc([C]=O)n1 + methyl radical ([CH3]); 3.835
C-H: [CH2]Cc1cccc(C(C)=O)n1 + hydrogen atom ([H]); 4.425
C-H: C[CH]c1cccc(C(C)=O)n1 + hydrogen atom ([H]); 3.803
C-H: CCc1[c]ccc(C(C)=O)n1 + hydrogen atom ([H]); 4.903
C-H: CCc1c[c]cc(C(C)=O)n1 + hydrogen atom ([H]); 4.853
C-H: CCc1cc[c]c(C(C)=O)n1 + hydrogen atom ([H]); 4.999
C-H: [CH2]C(=O)c1cccc(CC)n1 + hydrogen atom ([H]); 4.147